# Enthalpies of isomers (computed, isolated molecules, 298.15 K, ±0.2 kcal/mol)

## C18H23N3O2S

isomer: ΔH relative to the lowest isomer listed (kcal/mol)
C[C@@]1(C(=O)Cc2cnn[nH]2)CC[C@@H](C#C[C@H]2CCCC[C@H]2C=O)S1: 0.0
C[C@@]1(C(=O)Cc2cnn[nH]2)CC[C@@H](C#C[C@H]2CCCC[C@@H]2C=O)S1: 2.0
C[C@@]1(C(=O)Cc2cnn[nH]2)CC[C@@H](C#C[C@@H]2CCCC[C@H]2C=O)S1: 2.6
C[C@@]1(C(=O)Cc2cnn[nH]2)CC[C@@H](C#C[C@@H]2CCCC[C@@H]2C=O)S1: 2.5

## C6H11NOS

CS[C@@H]1C[C@@H]1NC(C)=O: 0.6
CS[C@@H]1C[C@H]1NC(C)=O: 0.0

## C10H13ClN8O5

N[C@@H]1[C@H]([N+](=O)[O-])N[C@@]1(NC(=O)c1nccnn1)/C(Cl)=N\OCCO: 4.1
N[C@@H]1[C@@H]([N+](=O)[O-])N[C@@]1(NC(=O)c1nccnn1)/C(Cl)=N/OCCO: 3.5
N[C@@H]1[C@H]([N+](=O)[O-])N[C@@]1(NC(=O)c1nccnn1)/C(Cl)=N/OCCO: 1.9
N[C@@H]1[C@@H]([N+](=O)[O-])N[C@]1(NC(=O)c1nccnn1)/C(Cl)=N/OCCO: 0.0

## C10H14O2S

C=C(C)C[C@@H](O)[C@H](O)c1cccs1: 0.0
C=C(C)C[C@@H](O)[C@@H](O)c1cccs1: 0.4

## C5H4N4O

N#Cc1nccn1/C=N\O: 0.4
N#Cc1nccn1/C=N/O: 0.0

## C10H9F3O2

OC/C=C/c1cccc(OC(F)(F)F)c1: 0.0
OC/C=C\c1cccc(OC(F)(F)F)c1: 2.0

## C19H23NOS

O=C(NC[C@@H]1CC[C@H]2CCC[C@H]2C1)c1cccc2ccsc12: 0.1
O=C(NC[C@@H]1CC[C@@H]2CCC[C@@H]2C1)c1cccc2ccsc12: 0.0
O=C(NC[C@@H]1CC[C@H]2CCC[C@@H]2C1)c1cccc2ccsc12: 0.0
O=C(NC[C@@H]1CC[C@@H]2CCC[C@H]2C1)c1cccc2ccsc12: 1.4

## C5H9FO2

OC[C@@H]1CO[C@H](F)C1: 0.0
OC[C@@H]1CO[C@@H](F)C1: 0.0